Computed bond lengths and angles (isolated molecules, atoms numbered as in the SMILES, hydrogens last):

**N[C@@H]1NC(=O)[C@@H]1Oc1ccccc1**

| bond | length (Å) |
| --- | --- |
| N1-C2 | 1.430 |
| C2-N3 | 1.459 |
| N3-C4 | 1.365 |
| C4=O5 | 1.203 |
| C4-C6 | 1.552 |
| C6-O7 | 1.399 |
| O7-C8 | 1.375 |
| C8:C9 | 1.392 |
| C9:C10 | 1.387 |
| C10:C11 | 1.392 |
| C11:C12 | 1.388 |
| C12:C13 | 1.393 |
| C6-C2 | 1.565 |
| C13:C8 | 1.390 |

| angle | value (degrees) |
| --- | --- |
| N1-C2-N3 | 113.6 |
| N1-C2-C6 | 119.4 |
| N3-C2-C6 | 86.7 |
| C2-N3-C4 | 97.1 |
| N3-C4-O5 | 133.2 |
| N3-C4-C6 | 90.6 |
| O5-C4-C6 | 136.2 |
| C4-C6-O7 | 118.1 |
| C4-C6-C2 | 85.6 |
| O7-C6-C2 | 111.1 |
| C6-O7-C8 | 116.9 |
| O7-C8-C9 | 115.9 |
| O7-C8-C13 | 123.1 |
| C9-C8-C13 | 121.0 |

**N[C@@H]1NC(=O)[C@H]1Oc1ccccc1**

| bond | length (Å) |
| --- | --- |
| N1-C2 | 1.431 |
| C2-N3 | 1.474 |
| N3-C4 | 1.371 |
| C4=O5 | 1.199 |
| C4-C6 | 1.541 |
| C6-O7 | 1.393 |
| O7-C8 | 1.371 |
| C8:C9 | 1.393 |
| C9:C10 | 1.385 |
| C10:C11 | 1.394 |
| C11:C12 | 1.387 |
| C12:C13 | 1.395 |
| C6-C2 | 1.557 |
| C13:C8 | 1.390 |

| angle | value (degrees) |
| --- | --- |
| N1-C2-N3 | 118.2 |
| N1-C2-C6 | 116.2 |
| N3-C2-C6 | 86.6 |
| C2-N3-C4 | 96.0 |
| N3-C4-O5 | 133.4 |
| N3-C4-C6 | 90.9 |
| O5-C4-C6 | 135.7 |
| C4-C6-O7 | 111.4 |
| C4-C6-C2 | 86.1 |
| O7-C6-C2 | 118.2 |
| C6-O7-C8 | 117.1 |
| O7-C8-C9 | 115.5 |
| O7-C8-C13 | 123.7 |
| C9-C8-C13 | 120.8 |

**N[C@@H]1NC(=O)[C@@H]1c1ccc(Cl)cc1**

| bond | length (Å) |
| --- | --- |
| N1-C2 | 1.431 |
| C2-N3 | 1.455 |
| N3-C4 | 1.367 |
| C4=O5 | 1.202 |
| C4-C6 | 1.539 |
| C6-C7 | 1.493 |
| C7:C8 | 1.396 |
| C8:C9 | 1.388 |
| C9:C10 | 1.389 |
| C10-Cl11 | 1.731 |
| C10:C12 | 1.387 |
| C12:C13 | 1.391 |
| C6-C2 | 1.584 |
| C13:C7 | 1.395 |

| angle | value (degrees) |
| --- | --- |
| N1-C2-N3 | 112.9 |
| N1-C2-C6 | 121.3 |
| N3-C2-C6 | 86.7 |
| C2-N3-C4 | 96.7 |
| N3-C4-O5 | 132.8 |
| N3-C4-C6 | 91.7 |
| O5-C4-C6 | 135.6 |
| C4-C6-C7 | 117.9 |
| C4-C6-C2 | 85.0 |
| C7-C6-C2 | 116.4 |
| C6-C7-C8 | 119.7 |
| C6-C7-C13 | 121.6 |
| C8-C7-C13 | 118.6 |
| C7-C8-C9 | 121.2 |

**N[C@@H]1NC(=O)[C@@H]1c1ccco1**

| bond | length (Å) |
| --- | --- |
| N1-C2 | 1.432 |
| C2-N3 | 1.456 |
| N3-C4 | 1.365 |
| C4=O5 | 1.202 |
| C4-C6 | 1.541 |
| C6-C7 | 1.472 |
| C7:C8 | 1.357 |
| C8:C9 | 1.434 |
| C9:C10 | 1.354 |
| C10:O11 | 1.362 |
| C6-C2 | 1.579 |
| O11:C7 | 1.366 |

| angle | value (degrees) |
| --- | --- |
| N1-C2-N3 | 112.9 |
| N1-C2-C6 | 120.7 |
| N3-C2-C6 | 86.6 |
| C2-N3-C4 | 96.8 |
| N3-C4-O5 | 133.1 |
| N3-C4-C6 | 91.4 |
| O5-C4-C6 | 135.5 |
| C4-C6-C7 | 115.2 |
| C4-C6-C2 | 85.1 |
| C7-C6-C2 | 116.3 |
| C6-C7-C8 | 133.3 |
| C6-C7-O11 | 116.3 |
| C8-C7-O11 | 110.3 |
| C7-C8-C9 | 106.2 |

**N[C@@H]1NC(=O)[C@H]1c1ccco1**

| bond | length (Å) |
| --- | --- |
| N1-C2 | 1.432 |
| C2-N3 | 1.458 |
| N3-C4 | 1.367 |
| C4=O5 | 1.201 |
| C4-C6 | 1.540 |
| C6-C7 | 1.474 |
| C7:C8 | 1.356 |
| C8:C9 | 1.434 |
| C9:C10 | 1.353 |
| C10:O11 | 1.362 |
| C6-C2 | 1.572 |
| O11:C7 | 1.366 |

| angle | value (degrees) |
| --- | --- |
| N1-C2-N3 | 113.1 |
| N1-C2-C6 | 121.7 |
| N3-C2-C6 | 86.9 |
| C2-N3-C4 | 96.2 |
| N3-C4-O5 | 133.0 |
| N3-C4-C6 | 91.4 |
| O5-C4-C6 | 135.5 |
| C4-C6-C7 | 115.0 |
| C4-C6-C2 | 85.1 |
| C7-C6-C2 | 118.0 |
| C6-C7-C8 | 133.3 |
| C6-C7-O11 | 116.4 |
| C8-C7-O11 | 110.4 |
| C7-C8-C9 | 106.2 |

**NC[C@@H]1C(=O)N[C@@H]1CC(=O)O**

| bond | length (Å) |
| --- | --- |
| N1-C2 | 1.463 |
| C2-C3 | 1.518 |
| C3-C4 | 1.540 |
| C4=O5 | 1.206 |
| C4-N6 | 1.361 |
| N6-C7 | 1.462 |
| C7-C8 | 1.513 |
| C8-C9 | 1.500 |
| C9=O10 | 1.206 |
| C9-O11 | 1.346 |
| C7-C3 | 1.560 |

| angle | value (degrees) |
| --- | --- |
| N1-C2-C3 | 111.0 |
| C2-C3-C4 | 115.1 |
| C2-C3-C7 | 121.2 |
| C4-C3-C7 | 85.2 |
| C3-C4-O5 | 134.9 |
| C3-C4-N6 | 91.6 |
| O5-C4-N6 | 133.5 |
| C4-N6-C7 | 96.0 |
| N6-C7-C8 | 114.7 |
| N6-C7-C3 | 87.1 |
| C8-C7-C3 | 117.8 |
| C7-C8-C9 | 111.2 |
| C8-C9-O10 | 125.5 |
| C8-C9-O11 | 112.1 |